## Electron affinities of radicals (calculated, gas phase, 298.15 K, ±2 kJ/mol)

| radical | anion | electron affinity (kJ/mol) |
| --- | --- | --- |
| [CH2]S(=O)C=Cc1cccc(S)c1 | [CH2-]S(=O)C=Cc1cccc(S)c1 | 203.3 |
| CS(=O)(=O)c1cccc(C=C[CH]C#N)c1 | CS(=O)(=O)c1cccc(C=C[CH-]C#N)c1 | 232.8 |
| [CH2]S(=O)(=O)c1cccc(C=CCC#N)c1 | [CH2-]S(=O)(=O)c1cccc(C=CCC#N)c1 | 245.6 |
| CS(=O)C=Cc1cccc([S])c1 | CS(=O)C=Cc1cccc([S-])c1 | 258.4 |